# Electron affinities of radicals, computed (isolated molecules, 298.15 K, machine-learned potential, ±0.02 eV)

| radical | anion | electron affinity (eV) |
| --- | --- | --- |
| [O]CCc1cnsn1 | [O-]CCc1cnsn1 | 2.462 |
| [CH2]S(=O)(=O)CNCF | [CH2-]S(=O)(=O)CNCF | 2.432 |
| CS(=O)(=O)[CH]NCF | CS(=O)(=O)[CH-]NCF | 1.830 |
| CS(=O)(=O)C[N]CF | CS(=O)(=O)C[N-]CF | 2.529 |